**Conformers (calculated, isolated molecules, atoms numbered as in the SMILES, hydrogens last, ±0.1 kcal/mol)**

C=Cc1cnnc2cc(NS(=O)(=O)[C@@H]3CCOCN3)ncc12:

conformer	shape	ΔE (kcal/mol)
1	C1-C2-C3-C4 36°; C8-C9-N10-S11 168°; C9-N10-S11-O12 -178°; N10-S11-C14-C15 -174°; S11 on C14 equatorial	0.00
2	C1-C2-C3-C4 140°; C8-C9-N10-S11 142°; C9-N10-S11-O12 -162°; N10-S11-C14-C15 -170°; S11 on C14 equatorial	0.87
3	C1-C2-C3-C4 -35°; C8-C9-N10-S11 -23°; C9-N10-S11-O12 -179°; N10-S11-C14-C15 -74°; S11 on C14 equatorial	2.65
4	C1-C2-C3-C4 35°; C8-C9-N10-S11 135°; C9-N10-S11-O12 -27°; N10-S11-C14-C15 168°; S11 on C14 equatorial	3.93
5	C1-C2-C3-C4 -34°; C8-C9-N10-S11 38°; C9-N10-S11-O12 -50°; N10-S11-C14-C15 66°	5.33

C=C(CO/C=C/CC)c1ccc(C(F)(F)F)cc1:

conformer	shape	ΔE (kcal/mol)
1	C1-C2-C3-O4 128°; C2-C3-O4-C5 177°; C3-O4-C5-C6 2°; C5-C6-C7-C8 119°; C1-C2-C9-C10 -30°	0.00
2	C1-C2-C3-O4 -127°; C2-C3-O4-C5 -177°; C3-O4-C5-C6 0°; C5-C6-C7-C8 119°; C1-C2-C9-C10 -151°	0.01
3	C1-C2-C3-O4 102°; C2-C3-O4-C5 178°; C3-O4-C5-C6 1°; C5-C6-C7-C8 118°; C1-C2-C9-C10 -152°	0.06
4	C1-C2-C3-O4 102°; C2-C3-O4-C5 178°; C3-O4-C5-C6 0°; C5-C6-C7-C8 -117°; C1-C2-C9-C10 30°	0.06
5	C1-C2-C3-O4 4°; C2-C3-O4-C5 179°; C3-O4-C5-C6 0°; C5-C6-C7-C8 117°; C1-C2-C9-C10 -36°	0.26

CC(=O)N[C@@H](O)Cc1nnsn1:

conformer	shape	ΔE (kcal/mol)
1	C1-C2-N4-C5 -175°; C2-N4-C5-O6 61°; N4-C5-O6-H18 -63°; N4-C5-C7-C8 -65°; C5-C7-C8-N9 65°; hydrogen bond N4-H···N9 2.18 Å; hydrogen bond O6-H···O3 2.17 Å	0.00
2	C1-C2-N4-C5 178°; C2-N4-C5-O6 60°; N4-C5-O6-H18 -61°; N4-C5-C7-C8 58°; C5-C7-C8-N9 96°; hydrogen bond O6-H···O3 2.10 Å	1.31
3	C1-C2-N4-C5 -179°; C2-N4-C5-O6 59°; N4-C5-O6-H18 -61°; N4-C5-C7-C8 57°; C5-C7-C8-N9 95°; hydrogen bond O6-H···O3 2.09 Å	1.32
4	C1-C2-N4-C5 -175°; C2-N4-C5-O6 60°; N4-C5-O6-H18 -66°; N4-C5-C7-C8 178°; C5-C7-C8-N9 -57°; hydrogen bond O6-H···O3 2.21 Å	2.74
5	C1-C2-N4-C5 -174°; C2-N4-C5-O6 -56°; N4-C5-O6-H18 55°; N4-C5-C7-C8 58°; C5-C7-C8-N9 -92°; hydrogen bond O6-H···O3 2.04 Å	2.82